# Torsional energies (computed, gas phase, the rest relaxed at each angle, atoms numbered as in the SMILES, hydrogens last, ±0.4 kJ/mol)

## O=C1N[C@@H](c2cccs2)[C@@H]1c1ccco1

{"c4_c10_c11_c12_angle_degrees": 0, "relative_energy_kj_per_mol": 7}
{"c4_c10_c11_c12_angle_degrees": 30, "relative_energy_kj_per_mol": 11}
{"c4_c10_c11_c12_angle_degrees": 60, "relative_energy_kj_per_mol": 14}
{"c4_c10_c11_c12_angle_degrees": 90, "relative_energy_kj_per_mol": 7}
{"c4_c10_c11_c12_angle_degrees": 120, "relative_energy_kj_per_mol": 1}
{"c4_c10_c11_c12_angle_degrees": 150, "relative_energy_kj_per_mol": 1}
{"c4_c10_c11_c12_angle_degrees": 180, "relative_energy_kj_per_mol": 7}
{"c4_c10_c11_c12_angle_degrees": 210, "relative_energy_kj_per_mol": 6}
{"c4_c10_c11_c12_angle_degrees": 240, "relative_energy_kj_per_mol": 1}
{"c4_c10_c11_c12_angle_degrees": 270, "relative_energy_kj_per_mol": 1}
{"c4_c10_c11_c12_angle_degrees": 300, "relative_energy_kj_per_mol": 5}
{"c4_c10_c11_c12_angle_degrees": 330, "relative_energy_kj_per_mol": 7}

## N=CCC=O

{"c2_c3_c4_o5_angle_degrees": 0, "relative_energy_kj_per_mol": 0}
{"c2_c3_c4_o5_angle_degrees": 30, "relative_energy_kj_per_mol": 2}
{"c2_c3_c4_o5_angle_degrees": 60, "relative_energy_kj_per_mol": 2}
{"c2_c3_c4_o5_angle_degrees": 90, "relative_energy_kj_per_mol": 1}
{"c2_c3_c4_o5_angle_degrees": 120, "relative_energy_kj_per_mol": 1}
{"c2_c3_c4_o5_angle_degrees": 150, "relative_energy_kj_per_mol": 2}
{"c2_c3_c4_o5_angle_degrees": 180, "relative_energy_kj_per_mol": 5}
{"c2_c3_c4_o5_angle_degrees": 210, "relative_energy_kj_per_mol": 2}
{"c2_c3_c4_o5_angle_degrees": 240, "relative_energy_kj_per_mol": 1}
{"c2_c3_c4_o5_angle_degrees": 270, "relative_energy_kj_per_mol": 1}
{"c2_c3_c4_o5_angle_degrees": 300, "relative_energy_kj_per_mol": 2}
{"c2_c3_c4_o5_angle_degrees": 330, "relative_energy_kj_per_mol": 2}

## O=S1(=O)CCC=C1c1ccccc1

{"c6_c7_c8_c9_angle_degrees": 0, "relative_energy_kj_per_mol": 2}
{"c6_c7_c8_c9_angle_degrees": 30, "relative_energy_kj_per_mol": 0}
{"c6_c7_c8_c9_angle_degrees": 60, "relative_energy_kj_per_mol": 3}
{"c6_c7_c8_c9_angle_degrees": 90, "relative_energy_kj_per_mol": 7}
{"c6_c7_c8_c9_angle_degrees": 120, "relative_energy_kj_per_mol": 3}
{"c6_c7_c8_c9_angle_degrees": 150, "relative_energy_kj_per_mol": 0}
{"c6_c7_c8_c9_angle_degrees": 180, "relative_energy_kj_per_mol": 2}
{"c6_c7_c8_c9_angle_degrees": 210, "relative_energy_kj_per_mol": 0}
{"c6_c7_c8_c9_angle_degrees": 240, "relative_energy_kj_per_mol": 3}
{"c6_c7_c8_c9_angle_degrees": 270, "relative_energy_kj_per_mol": 7}
{"c6_c7_c8_c9_angle_degrees": 300, "relative_energy_kj_per_mol": 3}
{"c6_c7_c8_c9_angle_degrees": 330, "relative_energy_kj_per_mol": 0}

## FC(F)(F)ON1C=CC=CC1

{"c2_o5_n6_c7_angle_degrees": 0, "relative_energy_kj_per_mol": 45}
{"c2_o5_n6_c7_angle_degrees": 30, "relative_energy_kj_per_mol": 35}
{"c2_o5_n6_c7_angle_degrees": 60, "relative_energy_kj_per_mol": 28}
{"c2_o5_n6_c7_angle_degrees": 90, "relative_energy_kj_per_mol": 8}
{"c2_o5_n6_c7_angle_degrees": 120, "relative_energy_kj_per_mol": 0}
{"c2_o5_n6_c7_angle_degrees": 150, "relative_energy_kj_per_mol": 10}
{"c2_o5_n6_c7_angle_degrees": 180, "relative_energy_kj_per_mol": 26}
{"c2_o5_n6_c7_angle_degrees": 210, "relative_energy_kj_per_mol": 10}
{"c2_o5_n6_c7_angle_degrees": 240, "relative_energy_kj_per_mol": 0}
{"c2_o5_n6_c7_angle_degrees": 270, "relative_energy_kj_per_mol": 8}
{"c2_o5_n6_c7_angle_degrees": 300, "relative_energy_kj_per_mol": 28}
{"c2_o5_n6_c7_angle_degrees": 330, "relative_energy_kj_per_mol": 35}

## CO[C@@H]1C=CCCC1

{"c1_o2_c3_c4_angle_degrees": 0, "relative_energy_kj_per_mol": 14}
{"c1_o2_c3_c4_angle_degrees": 30, "relative_energy_kj_per_mol": 14}
{"c1_o2_c3_c4_angle_degrees": 60, "relative_energy_kj_per_mol": 7}
{"c1_o2_c3_c4_angle_degrees": 90, "relative_energy_kj_per_mol": 13}
{"c1_o2_c3_c4_angle_degrees": 120, "relative_energy_kj_per_mol": 26}
{"c1_o2_c3_c4_angle_degrees": 150, "relative_energy_kj_per_mol": 16}
{"c1_o2_c3_c4_angle_degrees": 180, "relative_energy_kj_per_mol": 3}
{"c1_o2_c3_c4_angle_degrees": 210, "relative_energy_kj_per_mol": 1}
{"c1_o2_c3_c4_angle_degrees": 240, "relative_energy_kj_per_mol": 6}
{"c1_o2_c3_c4_angle_degrees": 270, "relative_energy_kj_per_mol": 4}
{"c1_o2_c3_c4_angle_degrees": 300, "relative_energy_kj_per_mol": 0}
{"c1_o2_c3_c4_angle_degrees": 330, "relative_energy_kj_per_mol": 7}